Isomers (computed, gas phase, 298.15 K, ±0.17 kcal/mol)

C3H4FNOS:

isomer,relative enthalpy (kcal/mol)
O=C1N[C@@H](S)[C@@H]1F,0.2
O=C1N[C@@H](S)[C@H]1F,0.0

C3H8BNO2:

isomer,relative enthalpy (kcal/mol)
C/C=N\CB(O)O,2.6
C/C=N/CB(O)O,0.0

C12H15N5O2S:

isomer,relative enthalpy (kcal/mol)
O=S(=O)(Nc1ncnc2[nH]ccc12)[C@@H]1C[C@H]2CCN[C@@H]21,28.5
O=S(=O)(Nc1ncnc2[nH]ccc12)[C@@H]1C[C@@H]2CCN[C@H]21,24.6
O=S(=O)(Nc1ncnc2[nH]ccc12)[C@@H]1C[C@H]2CCN[C@H]21,0.5
O=S(=O)(Nc1ncnc2[nH]ccc12)[C@@H]1C[C@@H]2CCN[C@@H]21,0.0